Proton affinities of N#CCC=NCF, calculated (gas phase, 298.15 K, machine-learned potential, ±0.4 kcal/mol)

ion formed	atom	proton affinity (kcal/mol)
N#CCC=[NH+]CF	N	203.4
[NH+]#CCC=NCF	N	189.8